## Reaction enthalpies from bond strengths (calculated, isolated molecules, 298.15 K, bond dissociation enthalpies in kcal/mol, machine-learned potential, ±0.6 kcal/mol)

CC(=O)CNC(=O)OCCO + chloromethane (CCl) → ethanol (CCO) + CC(=O)CNC(=O)OCCl; broken C-C in CC(=O)CNC(=O)OCCO 88.0, C-Cl in chloromethane (CCl) 83.6; formed C-C in ethanol (CCO) 87.0, C-Cl in CC(=O)CNC(=O)OCCl 80.9; ΔH 171.6 - 167.9 = 3.7 kcal/mol